Conformers, calculated (isolated molecules, atoms numbered as in the SMILES, hydrogens last, from a machine-learned potential, ±0.4 kJ/mol)

O=CCOC(=O)Cc1ccco1

conformer  shape                                                                                   energy above the lowest (kJ/mol)
1          O1-C2-C3-O4 1°; C2-C3-O4-C5 74°; C3-O4-C5-O6 6°; O4-C5-C7-C8 -43°; C5-C7-C8-C9 117°     0.0
2          O1-C2-C3-O4 3°; C2-C3-O4-C5 76°; C3-O4-C5-O6 2°; O4-C5-C7-C8 72°; C5-C7-C8-C9 5°        0.2
3          O1-C2-C3-O4 1°; C2-C3-O4-C5 74°; C3-O4-C5-O6 7°; O4-C5-C7-C8 -165°; C5-C7-C8-C9 -9°     0.8
4          O1-C2-C3-O4 179°; C2-C3-O4-C5 -70°; C3-O4-C5-O6 2°; O4-C5-C7-C8 36°; C5-C7-C8-C9 -117°  2.4
5          O1-C2-C3-O4 179°; C2-C3-O4-C5 70°; C3-O4-C5-O6 2°; O4-C5-C7-C8 83°; C5-C7-C8-C9 96°     2.5

c1[nH]cc2c1CCCCC2

conformer  shape                    energy above the lowest (kJ/mol)
1          differs in other angles  0.0
2          differs in other angles  11.0

CC(C)OO

conformer  shape                                energy above the lowest (kJ/mol)
1          C1-C2-O4-O5 69°; C2-O4-O5-H13 -114°  0.0
2          C1-C2-O4-O5 62°; C2-O4-O5-H13 117°   3.0

C#C[C@@H]1CO[C@@H](P(C)(C)=O)C1

conformer  shape             energy above the lowest (kJ/mol)
1          O5-C6-P7-C8 -52°  0.0
2          O5-C6-P7-C8 51°   2.1
3          O5-C6-P7-C8 167°  15.0
4          O5-C6-P7-C8 164°  16.8

C#C[C@@H]1CO[C@H](P(C)(C)=O)C1

conformer  shape              energy above the lowest (kJ/mol)
1          O5-C6-P7-C8 -53°   0.0
2          O5-C6-P7-C8 -53°   0.9
3          O5-C6-P7-C8 168°   2.1
4          O5-C6-P7-C8 -164°  13.6
5          O5-C6-P7-C8 -169°  15.4

COC[C@@H](C)OS(=O)(=O)O

conformer  shape                                                                                                                           energy above the lowest (kJ/mol)
1          C1-O2-C3-C4 -78°; O2-C3-C4-C5 178°; C3-C4-O6-S7 82°; C4-O6-S7-O8 26°; O6-S7-O10-H20 61°; hydrogen bond O10-H···O2 1.71 Å        0.0
2          C1-O2-C3-C4 172°; O2-C3-C4-C5 -71°; C3-C4-O6-S7 52°; C4-O6-S7-O8 157°; O6-S7-O10-H20 34°; hydrogen bond O10-H···O2 1.72 Å       15.4
3          C1-O2-C3-C4 -173°; O2-C3-C4-C5 -173°; C3-C4-O6-S7 -41°; C4-O6-S7-O8 -157°; O6-S7-O10-H20 -46°; hydrogen bond O10-H···O2 1.72 Å  15.6
4          C1-O2-C3-C4 -63°; O2-C3-C4-C5 -168°; C3-C4-O6-S7 -47°; C4-O6-S7-O8 -23°; O6-S7-O10-H20 -50°; hydrogen bond O10-H···O2 1.72 Å    15.7
5          C1-O2-C3-C4 177°; O2-C3-C4-C5 63°; C3-C4-O6-S7 99°; C4-O6-S7-O8 -176°; O6-S7-O10-H20 82°                                        22.2